Calculated vibrations (gas phase, harmonic)

**C#COC[C@]1(/N=C/c2ccnc(C)c2)[C@@H]2OCO[C@@H]2O[C@@H]1CC, C17H20N2O4**

Vibrational wavenumbers, cm⁻¹: 20, 23, 39, 48, 57, 66, 73, 93, 99, 116, 144, 167, 176, 194, 205, 230, 241, 255, 263, 280, 307, 350, 366, 409, 423, 438, 447, 484, 505, 526, 532, 551, 567, 580, 620, 656, 684, 714, 739, 747, 778, 816, 856, 866, 871, 895, 898, 916, 945, 960, 964, 982, 990, 1000, 1006, 1013, 1018, 1019, 1063, 1064, 1080, 1091, 1119, 1123, 1130, 1141, 1147, 1179, 1194, 1198, 1204, 1235, 1248, 1261, 1279, 1286, 1300, 1307, 1327, 1330, 1335, 1362, 1370, 1388, 1404, 1411, 1415, 1418, 1424, 1430, 1442, 1486, 1492, 1497, 1505, 1512, 1516, 1521, 1554, 1610, 1650, 1702, 2226, 2994, 3041, 3051, 3056, 3070, 3072, 3077, 3078, 3099, 3105, 3120, 3124, 3137, 3137, 3141, 3148, 3175, 3177, 3218, 3478
Zero-point energy: 919 kJ/mol
Entropy at 298.15 K (vibrations below 60 cm^-1 counted as 60): 653.3 J/(mol K)
Rotational constants (GHz): 0.367, 0.151, 0.129

**C#COC[C@@]1(S)CC[C@@H]1C, C8H12OS**

Vibrational wavenumbers, cm⁻¹: 38, 94, 109, 143, 195, 198, 238, 256, 278, 289, 363, 384, 410, 477, 512, 532, 616, 629, 682, 770, 828, 869, 907, 925, 943, 961, 970, 1066, 1120, 1134, 1153, 1169, 1180, 1221, 1238, 1268, 1273, 1292, 1317, 1385, 1398, 1416, 1484, 1499, 1501, 1504, 1507, 2226, 2689, 3030, 3041, 3062, 3070, 3074, 3101, 3104, 3119, 3126, 3140, 3480
Zero-point energy: 473 kJ/mol
Entropy at 298.15 K (vibrations below 60 cm^-1 counted as 60): 436.7 J/(mol K)
Rotational constants (GHz): 1.787, 0.691, 0.635

**C#COC[C@@]1(S)CC[C@H]1C, C8H12OS**

Vibrational wavenumbers, cm⁻¹: 32, 93, 134, 146, 185, 209, 243, 258, 284, 302, 365, 391, 409, 448, 528, 532, 603, 621, 685, 779, 855, 889, 901, 913, 956, 965, 988, 1077, 1092, 1107, 1149, 1161, 1184, 1203, 1254, 1264, 1270, 1292, 1312, 1383, 1410, 1421, 1485, 1495, 1500, 1506, 1512, 2226, 2706, 3036, 3038, 3062, 3067, 3071, 3100, 3109, 3119, 3120, 3134, 3479
Zero-point energy: 473 kJ/mol
Entropy at 298.15 K (vibrations below 60 cm^-1 counted as 60): 433.8 J/(mol K)
Rotational constants (GHz): 1.565, 0.813, 0.675

**C#COC[C@@]12N[C@@H](C(=O)NC(C)(C)C)N[C@@]1(OC)[C@@](C)(Cl)CS2, C15H24ClN3O3S**

Vibrational wavenumbers, cm⁻¹: 28, 34, 53, 57, 70, 80, 95, 127, 128, 149, 165, 167, 170, 183, 209, 224, 230, 258, 272, 274, 279, 286, 314, 325, 335, 345, 350, 358, 363, 393, 406, 412, 418, 444, 475, 478, 485, 528, 529, 534, 544, 579, 617, 637, 653, 683, 695, 729, 762, 778, 804, 843, 865, 889, 916, 922, 935, 943, 950, 952, 956, 971, 996, 1006, 1054, 1062, 1070, 1078, 1083, 1110, 1126, 1137, 1146, 1156, 1183, 1186, 1192, 1210, 1230, 1247, 1252, 1267, 1272, 1285, 1288, 1310, 1327, 1346, 1396, 1400, 1403, 1411, 1414, 1429, 1462, 1476, 1477, 1482, 1497, 1497, 1500, 1500, 1503, 1506, 1510, 1513, 1523, 1532, 1570, 1734, 2225, 3030, 3037, 3041, 3046, 3052, 3055, 3064, 3082, 3106, 3112, 3115, 3119, 3124, 3134, 3139, 3140, 3142, 3144, 3149, 3163, 3477, 3524, 3526, 3557
Zero-point energy: 1019 kJ/mol
Entropy at 298.15 K (vibrations below 60 cm^-1 counted as 60): 684.1 J/(mol K)
Rotational constants (GHz): 0.368, 0.175, 0.153